## Calculated reaction thermochemistry (gas phase, 298.15 K, machine-learned potential, ±0.7 kcal/mol)

| reaction | type | heat of reaction (kcal/mol) | ΔG (kcal/mol) |
| --- | --- | --- | --- |
| CC(=O)C1CC(c2ccccc2)CO1 + chlorine, ClCl -> CC(=O)C1CC(c2cccc(Cl)c2)CO1 + hydrogen chloride, Cl | chlorination of the aromatic ring | -29.3 | -29.1 |
| CC(=O)C1CC(c2ccccc2)CO1 + chlorine, ClCl -> CC(=O)C1OCC(c2ccccc2)C1Cl + hydrogen chloride, Cl | chlorination of a saturated carbon | -29.3 | -28.4 |
| CC(=O)C1CC(c2ccccc2)CO1 + chlorine, ClCl -> O=C(CCl)C1CC(c2ccccc2)CO1 + hydrogen chloride, Cl | chlorination of a saturated carbon | -24.3 | -23.3 |
| CC(=O)C1CC(c2ccccc2)CO1 + methylamine, CN -> CN=C(C)C1CC(c2ccccc2)CO1 + water, O | imine formation with methylamine | -1.3 | 0.0 |
| COCc1ccnc(CN)n1 + chlorine, ClCl -> COCc1cc(Cl)nc(CN)n1 + hydrogen chloride, Cl | chlorination of the aromatic ring | -31.2 | -30.7 |
| COCc1ccnc(CN)n1 + nitric acid, O[N+](=O)[O-] -> COCc1nc(CN)ncc1[N+](=O)[O-] + water, O | nitration of the aromatic ring with nitric acid | -23.4 | -21.7 |
| COCc1ccnc(CN)n1 + chlorine, ClCl -> COCc1nc(CN)ncc1Cl + hydrogen chloride, Cl | chlorination of the aromatic ring | -25.2 | -24.4 |
| O=CCOC(=O)C(O)F + hydroxylamine, NO -> O=C(OCC=NO)C(O)F + water, O | oxime formation | -13.6 | -12.2 |
| O=CCOC(=O)C(O)F + methylamine, CN -> CN=CCOC(=O)C(O)F + water, O | imine formation with methylamine | -5.8 | -4.7 |
| O=CCOC(=O)C(O)F + chlorine, ClCl -> O=CC(Cl)OC(=O)C(O)F + hydrogen chloride, Cl | chlorination of a saturated carbon | -25.3 | -25.2 |
| O=CCOC(=O)C(O)F + methane, C -> CC(=O)OCC=O + OCF | exchange of groups with methane | 1.5 | -1.3 |
| CNc1cnns1 + chlorine, ClCl -> ClCNc1cnns1 + hydrogen chloride, Cl | chlorination of a saturated carbon | -30.2 | -29.5 |
| CNc1cnns1 + chlorine, ClCl -> CNc1snnc1Cl + hydrogen chloride, Cl | chlorination of the aromatic ring | -28.1 | -27.8 |
| CNc1cnns1 + nitric acid, O[N+](=O)[O-] -> CNc1snnc1[N+](=O)[O-] + water, O | nitration of the aromatic ring with nitric acid | -30.9 | -29.6 |